A distorted molecule, computed positions (Å) and forces (eV/Å, ±0.009). Atoms in the order of the SMILES, hydrogens last

# COC[SiH2]OC

Energy above the relaxed shape: 2.59 eV

atom x y z Fx Fy Fz
C1 0.71 -0.64 -2.32 -7.44 -2.13 1.52
O2 0.00 -0.40 -1.05 2.10 3.49 -1.31
C3 0.61 1.01 -0.61 0.00 -8.51 6.31
Si4 -0.23 1.35 1.01 -1.92 3.15 -2.54
O5 -0.20 0.21 2.03 2.31 -1.07 2.56
C6 -0.67 -1.03 2.04 -4.68 -5.72 0.91
H7 0.62 0.08 -3.05 -0.74 2.27 -1.41
H8 0.12 -1.52 -2.66 0.90 0.23 -0.26
H9 1.65 -0.82 -2.22 5.97 -1.44 1.20
H10 0.62 1.66 -1.29 -0.32 5.13 -5.84
H11 1.64 0.67 -0.37 -0.11 0.62 -0.15
H12 -1.72 1.54 0.75 0.79 0.19 -0.08
H13 0.35 2.59 1.59 0.02 -0.25 0.08
H14 -0.38 -1.83 1.30 0.99 1.39 0.05
H15 -0.67 -1.68 3.04 0.66 2.12 -1.45
H16 -1.81 -1.06 1.81 1.48 0.52 0.40